**Bond lengths and angles (computed, gas phase, atoms numbered as in the SMILES, hydrogens last)**

O/C(=C/CF)CCc1ccccc1

{"bond": "O1-C2", "length_angstrom": 1.368}
{"bond": "C2=C3", "length_angstrom": 1.338}
{"bond": "C3-C4", "length_angstrom": 1.482}
{"bond": "C4-F5", "length_angstrom": 1.401}
{"bond": "C2-C6", "length_angstrom": 1.493}
{"bond": "C6-C7", "length_angstrom": 1.541}
{"bond": "C7-C8", "length_angstrom": 1.503}
{"bond": "C8:C9", "length_angstrom": 1.394}
{"bond": "C9:C10", "length_angstrom": 1.391}
{"bond": "C10:C11", "length_angstrom": 1.390}
{"bond": "C11:C12", "length_angstrom": 1.391}
{"bond": "C12:C13", "length_angstrom": 1.390}
{"bond": "C13:C8", "length_angstrom": 1.396}

{"angle": "O1-C2-C3", "value_degrees": 122.3}
{"angle": "O1-C2-C6", "value_degrees": 110.1}
{"angle": "C3-C2-C6", "value_degrees": 127.6}
{"angle": "C2-C3-C4", "value_degrees": 124.8}
{"angle": "C3-C4-F5", "value_degrees": 110.5}
{"angle": "C2-C6-C7", "value_degrees": 112.3}
{"angle": "C6-C7-C8", "value_degrees": 111.9}
{"angle": "C7-C8-C9", "value_degrees": 121.0}
{"angle": "C7-C8-C13", "value_degrees": 120.3}
{"angle": "C9-C8-C13", "value_degrees": 118.5}
{"angle": "C8-C9-C10", "value_degrees": 120.8}
{"angle": "C9-C10-C11", "value_degrees": 120.1}
{"angle": "C10-C11-C12", "value_degrees": 119.6}
{"angle": "C11-C12-C13", "value_degrees": 120.0}

O/C(=C\CF)CCc1ccccc1

{"bond": "O1-C2", "length_angstrom": 1.362}
{"bond": "C2=C3", "length_angstrom": 1.338}
{"bond": "C3-C4", "length_angstrom": 1.491}
{"bond": "C4-F5", "length_angstrom": 1.408}
{"bond": "C2-C6", "length_angstrom": 1.492}
{"bond": "C6-C7", "length_angstrom": 1.538}
{"bond": "C7-C8", "length_angstrom": 1.503}
{"bond": "C8:C9", "length_angstrom": 1.395}
{"bond": "C9:C10", "length_angstrom": 1.390}
{"bond": "C10:C11", "length_angstrom": 1.391}
{"bond": "C11:C12", "length_angstrom": 1.390}
{"bond": "C12:C13", "length_angstrom": 1.391}
{"bond": "C13:C8", "length_angstrom": 1.394}

{"angle": "O1-C2-C3", "value_degrees": 124.1}
{"angle": "O1-C2-C6", "value_degrees": 111.7}
{"angle": "C3-C2-C6", "value_degrees": 124.2}
{"angle": "C2-C3-C4", "value_degrees": 124.6}
{"angle": "C3-C4-F5", "value_degrees": 111.2}
{"angle": "C2-C6-C7", "value_degrees": 111.8}
{"angle": "C6-C7-C8", "value_degrees": 112.0}
{"angle": "C7-C8-C9", "value_degrees": 120.6}
{"angle": "C7-C8-C13", "value_degrees": 120.8}
{"angle": "C9-C8-C13", "value_degrees": 118.6}
{"angle": "C8-C9-C10", "value_degrees": 120.9}
{"angle": "C9-C10-C11", "value_degrees": 120.0}
{"angle": "C10-C11-C12", "value_degrees": 119.6}
{"angle": "C11-C12-C13", "value_degrees": 120.1}

CC(=O)N(C)c1nccc(B(O)O)c1C

{"bond": "C1-C2", "length_angstrom": 1.507}
{"bond": "C2=O3", "length_angstrom": 1.218}
{"bond": "C2-N4", "length_angstrom": 1.375}
{"bond": "N4-C5", "length_angstrom": 1.458}
{"bond": "N4-C6", "length_angstrom": 1.415}
{"bond": "C6:N7", "length_angstrom": 1.331}
{"bond": "N7:C8", "length_angstrom": 1.333}
{"bond": "C8:C9", "length_angstrom": 1.385}
{"bond": "C9:C10", "length_angstrom": 1.398}
{"bond": "C10-B11", "length_angstrom": 1.575}
{"bond": "B11-O12", "length_angstrom": 1.357}
{"bond": "B11-O13", "length_angstrom": 1.365}
{"bond": "C10:C14", "length_angstrom": 1.402}
{"bond": "C14-C15", "length_angstrom": 1.503}
{"bond": "C14:C6", "length_angstrom": 1.406}

{"angle": "C1-C2-O3", "value_degrees": 122.2}
{"angle": "C1-C2-N4", "value_degrees": 117.8}
{"angle": "O3-C2-N4", "value_degrees": 120.0}
{"angle": "C2-N4-C5", "value_degrees": 116.5}
{"angle": "C2-N4-C6", "value_degrees": 123.3}
{"angle": "C5-N4-C6", "value_degrees": 118.7}
{"angle": "N4-C6-N7", "value_degrees": 116.3}
{"angle": "N4-C6-C14", "value_degrees": 119.4}
{"angle": "N7-C6-C14", "value_degrees": 124.3}
{"angle": "C6-N7-C8", "value_degrees": 117.7}
{"angle": "N7-C8-C9", "value_degrees": 122.8}
{"angle": "C8-C9-C10", "value_degrees": 120.0}
{"angle": "C9-C10-B11", "value_degrees": 118.4}
{"angle": "C9-C10-C14", "value_degrees": 117.8}

CCc1cccc(Cl)c1F

{"bond": "C1-C2", "length_angstrom": 1.528}
{"bond": "C2-C3", "length_angstrom": 1.502}
{"bond": "C3:C4", "length_angstrom": 1.393}
{"bond": "C4:C5", "length_angstrom": 1.390}
{"bond": "C5:C6", "length_angstrom": 1.388}
{"bond": "C6:C7", "length_angstrom": 1.389}
{"bond": "C7-Cl8", "length_angstrom": 1.721}
{"bond": "C7:C9", "length_angstrom": 1.387}
{"bond": "C9-F10", "length_angstrom": 1.339}
{"bond": "C9:C3", "length_angstrom": 1.390}

{"angle": "C1-C2-C3", "value_degrees": 111.8}
{"angle": "C2-C3-C4", "value_degrees": 122.4}
{"angle": "C2-C3-C9", "value_degrees": 120.2}
{"angle": "C4-C3-C9", "value_degrees": 117.3}
{"angle": "C3-C4-C5", "value_degrees": 121.3}
{"angle": "C4-C5-C6", "value_degrees": 120.3}
{"angle": "C5-C6-C7", "value_degrees": 119.4}
{"angle": "C6-C7-Cl8", "value_degrees": 120.7}
{"angle": "C6-C7-C9", "value_degrees": 119.5}
{"angle": "Cl8-C7-C9", "value_degrees": 119.8}
{"angle": "C7-C9-F10", "value_degrees": 119.0}
{"angle": "C7-C9-C3", "value_degrees": 122.3}
{"angle": "F10-C9-C3", "value_degrees": 118.7}